**Calculated conformers (isolated molecules, atoms numbered as in the SMILES, hydrogens last, ±0.004 eV)**

CC(=O)N/C=C/B(O)O:

conformer: shape | energy above the lowest (eV)
- 1: C1-C2-N4-C5 179°; C2-N4-C5-C6 180°; C5-C6-B7-O8 -1°; C6-B7-O8-H16 0°; C6-B7-O9-H17 -180° | 0.000
- 2: C1-C2-N4-C5 -1°; C2-N4-C5-C6 -180°; C5-C6-B7-O8 0°; C6-B7-O8-H16 -180°; C6-B7-O9-H17 0° | 0.004
- 3: C1-C2-N4-C5 0°; C2-N4-C5-C6 180°; C5-C6-B7-O8 0°; C6-B7-O8-H16 -180°; C6-B7-O9-H17 -179° | 0.112
- 4: C1-C2-N4-C5 -1°; C2-N4-C5-C6 -1°; C5-C6-B7-O8 179°; C6-B7-O8-H16 0°; C6-B7-O9-H17 180° | 0.159

17
CC(=O)N/C=C/B(O)O conformer 1, 0.000 eV
C -1.10 -1.85 -2.62
C -0.14 -1.47 -1.53
O 0.90 -2.06 -1.31
N -0.52 -0.38 -0.78
C 0.22 0.11 0.28
C -0.11 1.17 1.03
B 0.75 1.69 2.20
O 1.93 1.14 2.61
O 0.30 2.79 2.88
H -1.97 -2.34 -2.18
H -1.45 -0.98 -3.17
H -0.61 -2.55 -3.29
H -1.39 0.09 -1.01
H 1.13 -0.47 0.42
H -1.04 1.69 0.80
H 2.21 0.38 2.11
H 0.90 3.04 3.58

17
CC(=O)N/C=C/B(O)O conformer 2, 0.004 eV
C -0.06 -0.04 2.76
C 0.75 -1.10 2.07
O 1.37 -1.96 2.67
N 0.79 -1.07 0.69
C 0.15 -0.18 -0.15
C 0.21 -0.21 -1.49
B -0.56 0.85 -2.32
O -1.30 1.79 -1.66
O -0.55 0.89 -3.69
H 0.04 -0.19 3.83
H 0.30 0.96 2.50
H -1.11 -0.11 2.48
H 1.34 -1.81 0.28
H -0.44 0.57 0.35
H 0.81 -0.98 -1.96
H -1.73 2.39 -2.28
H -0.01 0.21 -4.08

17
CC(=O)N/C=C/B(O)O conformer 3, 0.112 eV
C -2.08 -0.25 1.81
C -0.73 0.04 2.40
O -0.55 0.16 3.60
N 0.33 0.17 1.53
C 0.30 0.06 0.15
C 1.37 0.20 -0.65
B 1.23 0.07 -2.18
O -0.01 -0.21 -2.70
O 2.36 0.23 -2.94
H -2.80 -0.30 2.62
H -2.38 0.53 1.11
H -2.07 -1.20 1.27
H 1.21 0.36 1.98
H -0.67 -0.15 -0.27
H 2.33 0.41 -0.20
H -0.04 -0.29 -3.65
H 2.23 0.14 -3.88

17
CC(=O)N/C=C/B(O)O conformer 4, 0.159 eV
C -1.32 0.48 1.96
C 0.11 0.79 2.26
O 0.48 1.21 3.34
N 1.06 0.60 1.26
C 0.99 0.15 -0.04
C -0.05 -0.29 -0.79
B 0.22 -0.74 -2.24
O -0.76 -1.21 -3.07
O 1.49 -0.68 -2.74
H -1.90 0.71 2.85
H -1.44 -0.57 1.71
H -1.68 1.08 1.12
H 1.98 0.86 1.59
H 1.96 0.16 -0.51
H -1.05 -0.33 -0.38
H -1.62 -1.23 -2.67
H 1.53 -0.99 -3.64

CC(=O)N/C=C\B(O)O:

- 1: C1-C2-N4-C5 -178°; C2-N4-C5-C6 180°; C5-C6-B7-O8 0°; C6-B7-O8-H16 180°; C6-B7-O9-H17 0°; hydrogen bond N4-H···O8 2.02 Å | 0.000
- 2: C1-C2-N4-C5 0°; C2-N4-C5-C6 -180°; C5-C6-B7-O8 -180°; C6-B7-O8-H16 0°; C6-B7-O9-H17 180°; hydrogen bond N4-H···O9 2.04 Å | 0.094
- 3: C1-C2-N4-C5 0°; C2-N4-C5-C6 -179°; C5-C6-B7-O8 179°; C6-B7-O8-H16 180°; C6-B7-O9-H17 179°; hydrogen bond N4-H···O9 2.06 Å | 0.217
- 4: C1-C2-N4-C5 174°; C2-N4-C5-C6 178°; C5-C6-B7-O8 144°; C6-B7-O8-H16 -4°; C6-B7-O9-H17 -15° | 0.301

17
CC(=O)N/C=C\B(O)O conformer 1, 0.000 eV
C 0.67 2.89 0.12
C -0.35 1.98 -0.52
O -1.23 2.38 -1.26
N -0.18 0.65 -0.21
C -0.99 -0.33 -0.74
C -0.86 -1.65 -0.47
B 0.19 -2.27 0.47
O 1.10 -1.45 1.10
O 0.30 -3.61 0.73
H 0.33 3.92 0.04
H 0.82 2.64 1.17
H 1.62 2.79 -0.39
H 0.56 0.37 0.41
H -1.75 0.06 -1.40
H -1.58 -2.29 -0.97
H 1.70 -1.96 1.65
H -0.36 -4.13 0.27

17
CC(=O)N/C=C\B(O)O conformer 2, 0.094 eV
C -1.90 -2.21 0.02
C -0.50 -1.99 0.52
O 0.13 -2.85 1.09
N 0.06 -0.75 0.30
C -0.52 0.32 -0.33
C 0.07 1.52 -0.53
B 1.50 1.90 -0.07
O 2.07 3.12 -0.28
O 2.27 0.96 0.57
H -1.96 -2.08 -1.06
H -2.60 -1.51 0.49
H -2.19 -3.22 0.28
H 1.01 -0.64 0.65
H -1.52 0.14 -0.68
H -0.54 2.25 -1.05
H 1.49 3.74 -0.74
H 3.13 1.30 0.81

17
CC(=O)N/C=C\B(O)O conformer 3, 0.217 eV
C 2.57 0.07 1.45
C 1.84 -0.88 0.53
O 2.31 -1.95 0.21
N 0.61 -0.49 0.06
C -0.05 0.69 0.34
C -1.26 1.04 -0.14
B -2.14 0.18 -1.08
O -3.35 0.68 -1.45
O -1.67 -1.05 -1.49
H 3.50 -0.40 1.74
H 1.98 0.28 2.35
H 2.77 1.02 0.95
H 0.16 -1.15 -0.55
H 0.49 1.36 0.99
H -1.63 2.00 0.18
H -3.87 0.13 -2.03
H -2.26 -1.54 -2.06

17
CC(=O)N/C=C\B(O)O conformer 4, 0.301 eV
C -2.42 1.45 -0.74
C -0.92 1.54 -0.87
O -0.35 2.45 -1.42
N -0.25 0.49 -0.28
C 1.13 0.34 -0.40
C 1.85 -0.65 0.17
B 1.26 -1.76 1.09
O 1.71 -3.04 1.09
O 0.22 -1.51 1.96
H -2.80 0.57 -1.26
H -2.86 2.34 -1.17
H -2.71 1.38 0.31
H -0.78 -0.27 0.11
H 1.57 1.10 -1.02
H 2.90 -0.65 -0.08
H 2.37 -3.20 0.42
H 0.09 -0.57 2.09

C[C@H](CCBr)c1ccccc1:

- 1: C1-C2-C3-C4 179°; C2-C3-C4-Br5 -64°; C1-C2-C6-C7 -124° | 0.000
- 2: C1-C2-C3-C4 177°; C2-C3-C4-Br5 -178°; C1-C2-C6-C7 64° | 0.036
- 3: C1-C2-C3-C4 56°; C2-C3-C4-Br5 61°; C1-C2-C6-C7 -123° | 0.059
- 4: C1-C2-C3-C4 63°; C2-C3-C4-Br5 177°; C1-C2-C6-C7 61° | 0.090
- 5: C1-C2-C3-C4 -67°; C2-C3-C4-Br5 180°; C1-C2-C6-C7 -156° | 0.097

CC(=O)N/C=C/[C@H](O)[SiH3]:

- 1: C1-C2-N4-C5 178°; C2-N4-C5-C6 -180°; C5-C6-C7-O8 -123°; C6-C7-O8-H17 52° | 0.000
- 2: C1-C2-N4-C5 -178°; C2-N4-C5-C6 174°; C5-C6-C7-O8 13°; C6-C7-O8-H17 56° | 0.029
- 3: C1-C2-N4-C5 0°; C2-N4-C5-C6 180°; C5-C6-C7-O8 -123°; C6-C7-O8-H17 49° | 0.069
- 4: C1-C2-N4-C5 -178°; C2-N4-C5-C6 -179°; C5-C6-C7-O8 2°; C6-C7-O8-H17 -65° | 0.075
- 5: C1-C2-N4-C5 178°; C2-N4-C5-C6 -178°; C5-C6-C7-O8 3°; C6-C7-O8-H17 -65° | 0.075